Computed bond lengths and angles (isolated molecules, atoms numbered as in the SMILES, hydrogens last)

**COC1(C(=O)Nc2cnc(C(=O)[N+](=O)[O-])c(NC(C)=O)n2)CCC1**

bond: length (Å)
- C1-O2: 1.421
- O2-C3: 1.406
- C3-C4: 1.526
- C4=O5: 1.212
- C4-N6: 1.378
- N6-C7: 1.377
- C7:C8: 1.415
- C8:N9: 1.316
- N9:C10: 1.338
- C10-C11: 1.455
- C11=O12: 1.201
- C11-N13: 1.512
- N13=O14: 1.216
- N13-O15: 1.216
- C10:C16: 1.414
- C16-N17: 1.373
- N17-C18: 1.400
- C18-C19: 1.508
- C18=O20: 1.203
- C16:N21: 1.328
- C3-C22: 1.543
- C22-C23: 1.545
- C23-C24: 1.545
- C24-C3: 1.545
- N21:C7: 1.327

angle: value (degrees)
- C1-O2-C3: 112.7
- O2-C3-C4: 111.5
- O2-C3-C22: 119.2
- O2-C3-C24: 113.4
- C4-C3-C22: 112.3
- C4-C3-C24: 109.4
- C22-C3-C24: 88.8
- C3-C4-O5: 123.3
- C3-C4-N6: 112.3
- O5-C4-N6: 124.2
- C4-N6-C7: 128.4
- N6-C7-C8: 123.9
- N6-C7-N21: 113.4
- C8-C7-N21: 122.6

**CO[C@@]1(C(=O)Nc2nnc(NN)[nH]2)Cc2nsnc2CO1**

bond: length (Å)
- C1-O2: 1.424
- O2-C3: 1.391
- C3-C4: 1.539
- C4=O5: 1.219
- C4-N6: 1.352
- N6-C7: 1.385
- C7:N8: 1.298
- N8:N9: 1.397
- N9:C10: 1.303
- C10-N11: 1.383
- N11-N12: 1.418
- C10:N13: 1.360
- C3-C14: 1.527
- C14-C15: 1.492
- C15:N16: 1.321
- N16:S17: 1.629
- S17:N18: 1.631
- N18:C19: 1.319
- C19-C20: 1.494
- C20-O21: 1.428
- O21-C3: 1.418
- N13:C7: 1.360
- C19:C15: 1.417

angle: value (degrees)
- C1-O2-C3: 114.5
- O2-C3-C4: 111.0
- O2-C3-C14: 106.9
- O2-C3-O21: 111.6
- C4-C3-C14: 109.1
- C4-C3-O21: 107.1
- C14-C3-O21: 111.2
- C3-C4-O5: 119.9
- C3-C4-N6: 115.6
- O5-C4-N6: 124.6
- C4-N6-C7: 124.5
- N6-C7-N8: 124.1
- N6-C7-N13: 123.7
- N8-C7-N13: 112.3

**CO[C@@]1(C(=O)O)[C@H](OC(F)(F)F)CCC[C@H]1C(C)=O**

bond: length (Å)
- C1-O2: 1.429
- O2-C3: 1.434
- C3-C4: 1.549
- C4=O5: 1.201
- C4-O6: 1.329
- C3-C7: 1.531
- C7-O8: 1.451
- O8-C9: 1.338
- C9-F10: 1.322
- C9-F11: 1.340
- C9-F12: 1.336
- C7-C13: 1.522
- C13-C14: 1.525
- C14-C15: 1.522
- C15-C16: 1.539
- C16-C17: 1.520
- C17-C18: 1.503
- C17=O19: 1.214
- C16-C3: 1.544

angle: value (degrees)
- C1-O2-C3: 121.1
- O2-C3-C4: 105.5
- O2-C3-C7: 114.3
- O2-C3-C16: 107.4
- C4-C3-C7: 109.0
- C4-C3-C16: 107.6
- C7-C3-C16: 112.6
- C3-C4-O5: 122.7
- C3-C4-O6: 114.7
- O5-C4-O6: 122.6
- C3-C7-O8: 104.0
- C3-C7-C13: 113.5
- O8-C7-C13: 111.8
- C7-O8-C9: 118.1

**CO[C@@]1(C(=O)O)[C@@H]2CCO[C@@H]2C[C@]1(NC1CCNCC1)[Si](C)(C)C**

bond: length (Å)
- C1-O2: 1.417
- O2-C3: 1.411
- C3-C4: 1.530
- C4=O5: 1.203
- C4-O6: 1.348
- C3-C7: 1.555
- C7-C8: 1.536
- C8-C9: 1.531
- C9-O10: 1.416
- O10-C11: 1.419
- C11-C12: 1.525
- C12-C13: 1.539
- C13-N14: 1.489
- N14-C15: 1.462
- C15-C16: 1.525
- C16-C17: 1.528
- C17-N18: 1.458
- N18-C19: 1.458
- C19-C20: 1.526
- C13-Si21: 1.928
- Si21-C22: 1.877
- Si21-C23: 1.869
- Si21-C24: 1.875
- C13-C3: 1.581
- C20-C15: 1.526
- C11-C7: 1.544

angle: value (degrees)
- C1-O2-C3: 115.8
- O2-C3-C4: 110.3
- O2-C3-C7: 114.0
- O2-C3-C13: 108.1
- C4-C3-C7: 110.9
- C4-C3-C13: 110.8
- C7-C3-C13: 102.4
- C3-C4-O5: 124.7
- C3-C4-O6: 113.4
- O5-C4-O6: 121.8
- C3-C7-C8: 120.8
- C3-C7-C11: 105.6
- C8-C7-C11: 104.2
- C7-C8-C9: 102.1